## Proton affinities (calculated, isolated molecules, 298.15 K, from a machine-learned potential, ±3 kJ/mol)

### O=C(O)CNS(=O)(=O)c1cccc(C2CC2)c1

ion formed: atom | proton affinity (kJ/mol)
- O=C(O)CNS(=O)(=[OH+])c1cccc(C2CC2)c1: O | 862.5

### O=C(O)CNS(=O)(=O)c1cccc(CO)c1

- O=C(O)CNS(=O)(=[OH+])c1cccc(CO)c1: O | 860.3
- O=S(=O)(NCC(O)=[OH+])c1cccc(CO)c1: O | 856.5
- O=C(O)CNS(=O)(=O)c1cccc(C[OH2+])c1: O | 852.4